## Calculated electron affinities of radicals (gas phase, 298.15 K, ±0.03 eV)

radical: anion, electron affinity (eV)
COC1CN(C(F)F)C2C[N]CCC12O: COC1CN(C(F)F)C2C[N-]CCC12O, 1.465
COC1CN(C(F)F)C2CNCCC12[O]: COC1CN(C(F)F)C2CNCCC12[O-], 2.464